## Calculated geometry (isolated molecules, Å, at the energy minimum)

### CO[C@@H]1CCC[C@@H](/C=N\O)N[C@H]1[C@H](N)S(N)(=O)=O, C9H20N4O4S

Rotational constants (GHz): 0.430, 0.371, 0.234

38
C9H20N4O4S
C 2.7516 1.1311 -2.5033
O 1.9701 0.1621 -1.8395
C 1.3436 0.6581 -0.6652
C 2.2912 0.5455 0.5264
C 1.7874 1.2605 1.7817
C 0.8737 0.4179 2.6709
C -0.0628 -0.4940 1.8838
C -1.1469 -1.0256 2.7805
N -1.8541 -2.0699 2.5791
O -1.5305 -2.6642 1.3400
N -0.6443 0.1948 0.7238
C 0.0399 -0.1316 -0.5279
C -0.8511 0.1917 -1.7272
N -1.3548 1.5350 -1.6940
S -2.1479 -1.0444 -1.9926
N -3.0978 -0.9472 -0.6442
O -2.9531 -0.5621 -3.0750
O -1.5354 -2.3354 -2.0421
H 3.1622 0.6556 -3.3896
H 3.5772 1.4877 -1.8817
H 2.1402 1.9873 -2.8011
H 1.0790 1.7123 -0.8075
H 2.5075 -0.5080 0.7223
H 3.2348 0.9976 0.2175
H 2.6378 1.5907 2.3789
H 1.2557 2.1621 1.4740
H 0.2815 1.0828 3.3039
H 1.4719 -0.2088 3.3377
H 0.4975 -1.3688 1.5334
H -1.3790 -0.5208 3.7109
H -1.9494 -3.5267 1.4068
H -1.6159 -0.0693 0.6337
H 0.2922 -1.1994 -0.5845
H -0.2485 0.0405 -2.6250
H -1.8232 1.7253 -0.8183
H -1.9977 1.6956 -2.4575
H -2.9361 -1.7361 -0.0280
H -4.0664 -0.8218 -0.9009

### CO[C@@H]1CCC[C@H](/C=N/O)N[C@H]1[C@H](N)S(N)(=O)=O, C9H20N4O4S

Rotational constants (GHz): 0.442, 0.372, 0.249

38
C9H20N4O4S
C -2.6010 -1.9245 -0.1980
O -1.5262 -2.1572 -1.0935
C -0.2463 -1.7118 -0.6589
C 0.2328 -2.5773 0.5001
C 1.6143 -2.2612 1.0614
C 1.6278 -0.9614 1.8534
C 1.8340 0.2926 0.9837
C 1.5032 1.4781 1.8440
N 0.7441 2.4102 1.4394
O 0.5423 3.3758 2.4290
N 1.1705 0.3179 -0.3112
C -0.1997 -0.1807 -0.4309
C -0.8670 0.4817 -1.6490
N 0.0508 0.5667 -2.7565
S -1.6805 2.0534 -1.2806
N -0.5344 3.1809 -1.0444
O -2.3715 2.4266 -2.4778
O -2.3802 1.8848 -0.0431
H -2.7454 -0.8611 0.0101
H -3.4898 -2.3061 -0.6921
H -2.4742 -2.4563 0.7461
H 0.3969 -1.9001 -1.5241
H -0.4805 -2.5099 1.3246
H 0.2029 -3.6075 0.1422
H 2.3627 -2.2325 0.2631
H 1.9028 -3.0790 1.7222
H 0.6863 -0.8734 2.4032
H 2.4204 -0.9732 2.6045
H 2.9035 0.3527 0.7589
H 1.8958 1.4998 2.8588
H -0.1323 3.9407 2.0407
H 1.7481 -0.1536 -0.9934
H -0.7495 0.0995 0.4687
H -1.7139 -0.1327 -1.9521
H 0.7809 1.2377 -2.5538
H -0.4334 0.8568 -3.5953
H 0.1100 2.9193 -0.2951
H -0.1042 3.4843 -1.9043

### CO[C@@H]1CCC[C@H](CC(=O)c2ccccc2)CC1, C16H22O2

Rotational constants (GHz): 1.265, 0.147, 0.140

40
C16H22O2
C -5.5521 -0.2873 0.3743
O -4.3277 -0.9563 0.1821
C -3.3998 -0.7508 1.2429
C -2.9936 0.7220 1.3343
C -1.6337 0.9928 1.9808
C -0.4654 0.9207 0.9984
C -0.0706 -0.4738 0.5137
C 1.0433 -0.3639 -0.5215
C 2.3857 0.0563 0.0407
O 2.5707 0.1604 1.2373
C 3.5074 0.3060 -0.9191
C 3.3608 0.1456 -2.2977
C 4.4380 0.3701 -3.1483
C 5.6661 0.7587 -2.6268
C 5.8175 0.9247 -1.2520
C 4.7445 0.6984 -0.4031
C -1.2359 -1.2831 -0.0599
C -2.2539 -1.7176 0.9947
H -5.9862 -0.5360 1.3489
H -5.4455 0.7979 0.3065
H -6.2254 -0.6226 -0.4097
H -3.8908 -1.0422 2.1822
H -3.7686 1.2642 1.8778
H -2.9869 1.1271 0.3183
H -1.4639 0.3173 2.8240
H -1.6490 1.9992 2.4017
H -0.7225 1.5319 0.1248
H 0.4123 1.3771 1.4569
H 0.3285 -1.0256 1.3704
H 0.7545 0.3322 -1.3148
H 1.2003 -1.3290 -1.0153
H 2.4120 -0.1596 -2.7147
H 4.3183 0.2391 -4.2144
H 6.5039 0.9298 -3.2880
H 6.7725 1.2272 -0.8465
H 4.8411 0.8163 0.6666
H -0.8228 -2.1793 -0.5286
H -1.7359 -0.7254 -0.8577
H -1.7326 -1.9007 1.9369
H -2.7144 -2.6619 0.7040